Geometry (computed, gas phase, Å, at the energy minimum)

25
C6H11BN3O3P
H -0.798 3.678 -0.998
H -0.046 2.921 -4.079
C 0.600 -1.816 1.314
H 0.780 3.941 -0.229
H -1.344 -1.992 1.740
B -0.303 -3.552 2.819
C -0.993 0.718 -0.436
H 2.148 -0.163 -0.250
N -1.048 -0.310 0.387
H -1.905 1.231 -0.696
N -0.444 -2.406 1.934
H 0.452 4.632 -1.819
C 0.335 0.997 -0.873
O 0.899 -4.106 3.080
C -0.219 2.111 -3.371
O -1.458 -4.023 3.360
C 0.274 3.769 -1.177
H -0.052 1.167 -3.886
O 1.768 -2.144 1.400
N 0.242 -0.718 0.503
P 0.977 2.275 -1.985
H -1.297 -4.774 3.932
C 1.093 0.043 -0.239
H -1.256 2.155 -3.034
H 1.597 -3.632 2.604

Structure: CP(C)c1cnn(C(=O)NB(O)O)c1

45
C16H22N5PSi
H -0.585 3.895 1.831
N 1.166 0.018 1.310
H 3.125 2.320 0.591
C 0.455 -0.892 1.979
H -0.998 -3.461 2.704
H 2.784 3.273 -0.859
C -0.072 -3.626 2.153
C 2.480 2.396 -0.284
C -3.547 -0.659 -0.766
H -4.549 -0.298 -0.590
H 3.210 -1.893 1.451
H -0.482 3.786 -1.480
H -1.709 -0.818 2.613
C -0.218 0.375 -2.085
H 2.041 -2.143 -2.067
H -2.818 1.155 -1.614
C -3.199 -1.978 -0.406
H -3.941 -2.620 0.054
C 2.492 -2.711 1.432
H -0.277 -3.581 1.084
Si 0.712 2.547 0.241
C -0.850 -0.380 2.134
C -0.512 2.740 -1.159
C -1.056 -1.732 -1.167
C -1.290 -0.381 -1.532
H 0.529 2.148 -2.958
N 0.308 1.025 1.080
H -1.494 2.597 -0.700
H 1.109 3.807 2.317
C 0.966 -0.284 -2.291
N 0.142 -2.348 -1.358
C -2.588 0.139 -1.327
N -2.014 -2.511 -0.598
N -0.921 0.816 1.564
H 2.641 1.506 -0.890
H 1.814 0.227 -2.728
H 0.294 -4.619 2.417
C -0.356 1.840 -2.400
H 3.008 -3.634 1.694
H 0.624 4.891 1.010
C 1.094 -1.638 -1.913
C 0.441 3.916 1.463
H 2.065 -2.801 0.434
H -1.210 1.992 -3.066
P 1.189 -2.400 2.683

Structure: CP(C)c1cnn([Si](C)(C)CCc2ccnc3ncccc23)n1

38
C11H18N5O2PS
H -0.086 0.514 -4.597
H -0.554 1.179 -2.262
S 1.174 -1.967 -2.120
P -0.313 2.002 3.443
H 0.266 2.222 5.775
C -0.253 1.456 5.200
H -2.896 0.559 3.824
O 2.399 1.032 -5.073
C 1.437 1.788 2.964
C 0.026 -1.096 -0.980
H -1.718 -1.480 -1.883
C -0.988 -1.253 1.271
H 2.924 1.696 -5.524
N -0.355 -0.181 1.778
H 0.680 -2.380 0.605
H 0.267 0.506 5.316
H -2.003 0.570 -3.037
N -1.206 -0.661 -1.573
N -2.858 -1.048 2.574
H 1.807 0.792 3.202
C 1.232 -0.676 -3.396
C -0.273 -2.031 0.192
C -1.020 0.480 2.712
O -1.038 -3.125 -0.240
C -2.305 0.033 3.087
N 2.651 1.327 -3.721
H 2.235 0.679 -1.899
H -1.845 -3.121 0.295
H 0.549 -0.222 -0.589
H 1.544 1.957 1.895
C -1.019 0.279 -2.672
C 2.066 0.493 -2.952
H -0.672 -1.121 -4.269
H 1.732 -1.138 -4.246
C -0.178 -0.254 -3.827
N -2.170 -1.713 1.637
H -1.262 1.367 5.600
H 2.025 2.537 3.493

Structure: CP(C)c1cnnc([C@@H](O)[C@@H]2NCC[C@@H](/C=N\O)S2)n1

38
C11H18N5O2PS
H -1.479 0.124 -1.749
H 3.301 1.699 1.922
H -0.515 1.014 -2.948
C -0.447 2.451 -0.290
H -3.194 -1.868 -0.960
C -0.433 3.343 0.802
H -1.231 4.055 0.963
H -1.496 -0.883 1.666
C 0.248 -2.269 1.531
H 0.538 -2.741 -1.515
H 3.231 -1.295 0.492
C 2.712 0.749 0.360
P -1.760 2.551 -1.559
H 0.029 -2.792 2.465
C 1.534 1.687 0.485
H -2.260 0.848 -3.173
N 1.570 2.528 1.505
H 0.729 -0.611 -0.832
N 1.570 -1.158 -0.711
H -3.364 2.892 0.242
S 1.429 -0.982 2.061
C 2.303 -0.726 0.431
C -1.471 0.972 -2.432
C -1.042 -1.670 1.066
C 0.899 -3.245 0.559
N -1.618 -2.101 0.016
O 3.658 0.992 1.367
C -3.209 2.121 -0.512
H -4.093 2.102 -1.149
N 0.553 3.379 1.677
H 1.769 -3.661 1.066
O -2.836 -1.420 -0.190
H 3.159 0.903 -0.627
H 0.211 -4.066 0.354
C 1.317 -2.592 -0.772
N 0.564 1.606 -0.442
H -3.093 1.151 -0.032
H 2.219 -3.086 -1.138

Structure: CP(C)c1cnnc([C@@H](O)[C@@H]2NCC[C@H](/C=N/O)S2)n1

38
C11H18N5O2PS
H -2.002 -2.455 2.474
C -0.219 -1.748 1.481
H -3.894 -0.530 3.724
H -2.326 1.133 -1.336
H 0.237 -2.736 1.426
N -0.745 -0.671 -3.282
N -0.767 -1.430 0.168
C -1.225 -1.703 2.627
H -2.487 -1.203 -2.536
H -1.451 -2.122 -0.116
C 1.348 0.966 -2.804
C 1.301 0.095 -3.913
O -2.802 -0.836 -1.698
C 4.132 0.917 -2.649
H -0.631 0.618 0.363
H 3.980 0.057 -1.997
S -2.797 0.107 1.248
C 2.617 2.338 -0.738
H 2.106 0.045 -4.633
N 0.320 1.002 -1.969
H 3.496 2.885 -0.399
H 2.555 1.383 -0.218
H 1.732 2.926 -0.507
O -1.196 0.205 5.285
H -1.111 0.424 2.935
H 4.265 0.576 -3.674
P 2.744 2.120 -2.549
H -0.713 -1.930 3.565
H -1.144 0.402 6.222
C -1.379 -0.134 0.105
C -0.682 0.155 -2.252
N -2.567 -0.060 5.120
C -2.850 -0.302 3.900
C -1.867 0.138 -1.315
C -1.882 -0.328 2.759
H 5.044 1.433 -2.354
N 0.276 -0.701 -4.146
H 0.585 -1.034 1.683

Structure: CP(C)c1cnnc([C@@H](O)[C@@H]2NCC[C@H](/C=N\O)S2)n1

23
C9H10N3P
H 2.236 0.100 -1.155
C -1.884 -0.552 0.904
C -0.676 -0.866 0.231
H -3.675 -1.355 1.729
C -0.448 -2.222 -0.073
P 0.167 1.854 0.166
C 1.793 2.166 0.960
H -2.113 0.471 1.163
H 2.633 1.825 0.354
H -0.307 2.248 -2.182
C -1.423 -3.186 0.303
H 0.558 3.598 -1.449
H 1.448 2.142 -1.930
C 0.511 2.511 -1.514
C -2.747 -1.566 1.216
H -1.233 -4.225 0.062
N -2.534 -2.883 0.924
N 0.660 -2.680 -0.713
N 1.578 -1.832 -1.076
C 1.411 -0.509 -0.808
H 1.826 1.671 1.929
C 0.327 0.049 -0.167
H 1.890 3.239 1.124

Structure: CP(C)c1cnnc2cnccc12